# Calculated proton affinities (isolated molecules, 298.15 K, from a machine-learned potential, ±2 kJ/mol)

## COC(=O)C1CCNCC(CO)C(Br)C1

ion formed,atom,proton affinity (kJ/mol)
COC(=O)C1CC[NH2+]CC(CO)C(Br)C1,N,963
COC(=[OH+])C1CCNCC(CO)C(Br)C1,O,874

## COC(=O)C1CCSC1

ion formed,atom,proton affinity (kJ/mol)
COC(=[OH+])C1CCSC1,O,870
COC(=O)C1CC[SH+]C1,S,860

## COC(=O)C1CNCC(C)C1

ion formed,atom,proton affinity (kJ/mol)
COC(=O)C1C[NH2+]CC(C)C1,N,984

## COC(=O)C1CNCC1C=NO

ion formed,atom,proton affinity (kJ/mol)
COC(=O)C1C[NH2+]CC1C=NO,N,969
COC(=O)C1CNCC1C=[NH+]O,N,915

## COC(=O)C1CNCCC2CCCC21

ion formed,atom,proton affinity (kJ/mol)
COC(=O)C1C[NH2+]CCC2CCCC21,N,982

## COC(=O)C1CNNC1OCC(=O)c1cccnc1

ion formed,atom,proton affinity (kJ/mol)
COC(=O)C1C[NH2+]NC1OCC(=O)c1cccnc1,N,974
COC(=O)C1CN[NH2+]C1OCC(=O)c1cccnc1,N,966
COC(=O)C1CNNC1OCC(=O)c1ccc[nH+]c1,N,957
COC(=[OH+])C1CNNC1OCC(=O)c1cccnc1,O,900